# Bond strengths, calculated (gas phase, 298.15 K, machine-learned potential, ±0.5 kcal/mol)

## Nc1ccc(Cl)cc1

bond: radicals formed; bond dissociation enthalpy (kcal/mol)
- C-H: Nc1c[c]c(Cl)cc1 + [H]; 114.2
- C-H: Nc1[c]cc(Cl)cc1 + [H]; 113.4
- C-N: [NH2] + Clc1cc[c]cc1; 104.5
- C-Cl: Nc1cc[c]cc1 + [Cl]; 97.6
- N-H: [NH]c1ccc(Cl)cc1 + [H]; 90.5

## Nc1ccc(N)cc1

- C-H: Nc1[c]cc(N)cc1 + [H]; 112.9
- C-N: [NH2] + Nc1cc[c]cc1; 102.8
- N-H: [NH]c1ccc(N)cc1 + [H]; 86.1

## Nc1ccc(O)cc1

- C-H: Nc1[c]cc(O)cc1 + [H]; 113.1
- C-H: Nc1c[c]c(O)cc1 + [H]; 113.1
- C-O: Nc1cc[c]cc1 + [OH]; 110.5
- C-N: [NH2] + Oc1cc[c]cc1; 103.1
- N-H: [NH]c1ccc(O)cc1 + [H]; 87.7
- O-H: Nc1ccc([O])cc1 + [H]; 80.3

## Nc1ccc(OC(F)(F)F)cc1

- C-F: Nc1ccc(O[C](F)F)cc1 + [F]; 126.9
- C-H: Nc1c[c]c(OC(F)(F)F)cc1 + [H]; 113.8
- C-H: Nc1[c]cc(OC(F)(F)F)cc1 + [H]; 112.5
- C-O: Nc1cc[c]cc1 + [O]C(F)(F)F; 110.4
- C-N: [NH2] + FC(F)(F)Oc1cc[c]cc1; 103.5
- N-H: [NH]c1ccc(OC(F)(F)F)cc1 + [H]; 90.3
- C-O: Nc1ccc([O])cc1 + F[C](F)F; 75.3

## Nc1ccc(P(=O)(O)O)cc1

- O-P: Nc1ccc([P](=O)O)cc1 + [OH]; 119.9
- O-H: Nc1ccc(P([O])(=O)O)cc1 + [H]; 113.6
- C-H: Nc1[c]cc(P(=O)(O)O)cc1 + [H]; 113.5
- C-H: Nc1c[c]c(P(=O)(O)O)cc1 + [H]; 113.1
- C-N: [NH2] + O=P(O)(O)c1cc[c]cc1; 105.7
- C-P: Nc1cc[c]cc1 + O=[P](O)O; 105.4
- N-H: [NH]c1ccc(P(=O)(O)O)cc1 + [H]; 93.1

## O=C(O)Cc1ccc(O)cc1

- C-H: O=C(O)Cc1c[c]c(O)cc1 + [H]; 113.3
- C-H: O=C(O)Cc1[c]cc(O)cc1 + [H]; 113.0
- C-O: O=C(O)Cc1cc[c]cc1 + [OH]; 111.6
- O-H: [O]C(=O)Cc1ccc(O)cc1 + [H]; 109.0
- C-O: O=[C]Cc1ccc(O)cc1 + [OH]; 108.9
- C-C: [CH2]C(=O)O + Oc1cc[c]cc1; 98.8
- O-H: [O]c1ccc(CC(=O)O)cc1 + [H]; 87.3
- C-H: O=C(O)[CH]c1ccc(O)cc1 + [H]; 82.4
- C-C: O=[C]O + [CH2]c1ccc(O)cc1; 79.3

## O=C(O)c1ccc(C(F)(F)F)cc1

- C-F: O=C(O)c1ccc([C](F)F)cc1 + [F]; 117.2
- C-H: O=C(O)c1[c]cc(C(F)(F)F)cc1 + [H]; 115.6
- C-H: O=C(O)c1c[c]c(C(F)(F)F)cc1 + [H]; 114.5
- O-H: [O]C(=O)c1ccc(C(F)(F)F)cc1 + [H]; 110.3
- C-O: O=[C]c1ccc(C(F)(F)F)cc1 + [OH]; 110.1
- C-C: O=C(O)c1cc[c]cc1 + F[C](F)F; 109.6
- C-C: O=[C]O + FC(F)(F)c1cc[c]cc1; 106.2

## O=C(O)c1ccc(C2CC2)cc1

- C-H: O=C(O)c1[c]cc(C2CC2)cc1 + [H]; 113.7
- C-C: O=C(O)c1cc[c]cc1 + [CH]1CC1; 113.3
- C-H: O=C(O)c1c[c]c(C2CC2)cc1 + [H]; 112.4
- C-O: O=[C]c1ccc(C2CC2)cc1 + [OH]; 109.4
- O-H: [O]C(=O)c1ccc(C2CC2)cc1 + [H]; 109.2
- C-H: O=C(O)c1ccc(C2[CH]C2)cc1 + [H]; 108.4
- C-C: O=[C]O + [c]1ccc(C2CC2)cc1; 108.0
- C-H: O=C(O)c1ccc([C]2CC2)cc1 + [H]; 97.0